Conformers, computed (gas phase, atoms numbered as in the SMILES, hydrogens last, machine-learned potential, ±0.4 kJ/mol)

**CN([C@H]1CC[C@]2(O)CCN[C@H]2[C@@H]1Cl)C(C)(C)C**

conformer	shape	relative energy (kJ/mol)
1	C1-N2-C3-C4 -97°; C5-C6-O7-H26 163°; C1-N2-C14-C15 158°; N2 on C3 equatorial; O7 on C6 axial; C8 on C6 equatorial; N10 on C11 equatorial; Cl13 on C12 equatorial; hydrogen bond O7-H···N10 2.20 Å	0.0
2	C1-N2-C3-C4 84°; C5-C6-O7-H26 163°; C1-N2-C14-C15 -52°; N2 on C3 equatorial; O7 on C6 axial; C8 on C6 equatorial; N10 on C11 equatorial; Cl13 on C12 equatorial; hydrogen bond O7-H···N10 2.20 Å	5.7
3	C1-N2-C3-C4 -43°; C5-C6-O7-H26 -73°; C1-N2-C14-C15 79°; N2 on C3 equatorial; O7 on C6 axial; C8 on C6 equatorial; N10 on C11 equatorial; Cl13 on C12 equatorial	12.4
4	C1-N2-C3-C4 -42°; C5-C6-O7-H26 -177°; C1-N2-C14-C15 -42°; N2 on C3 equatorial; O7 on C6 axial; C8 on C6 equatorial; N10 on C11 equatorial; Cl13 on C12 equatorial	15.7
5	C1-N2-C3-C4 -82°; C5-C6-O7-H26 -71°; C1-N2-C14-C15 -164°; N2 on C3 equatorial; O7 on C6 axial; C8 on C6 equatorial; N10 on C11 equatorial; Cl13 on C12 equatorial	18.2

**CN([C@H]1CC[C@@]2(O)CCN[C@H]2[C@H]1Cl)C(C)(C)C**

conformer	shape	relative energy (kJ/mol)
1	C1-N2-C3-C4 -26°; C5-C6-O7-H26 69°; C1-N2-C14-C15 75°; N2 on C3 equatorial; O7 on C6 equatorial; C8 on C6 axial; N10 on C11 equatorial; Cl13 on C12 axial	0.0
2	C1-N2-C3-C4 -26°; C5-C6-O7-H26 -55°; C1-N2-C14-C15 76°; N2 on C3 equatorial; O7 on C6 equatorial; C8 on C6 axial; N10 on C11 equatorial; Cl13 on C12 axial	1.7
3	C1-N2-C3-C4 -84°; C5-C6-O7-H26 178°; C1-N2-C14-C15 -79°	7.9
4	C1-N2-C3-C4 -84°; C5-C6-O7-H26 56°; C1-N2-C14-C15 42°	13.1

**C[C@H](Cc1ccc(Cl)cc1)OC(=O)C[N+](=O)[O-]**

conformer	shape	relative energy (kJ/mol)
1	C1-C2-C3-C4 177°; C2-C3-C4-C5 88°; C1-C2-O11-C12 -87°; C2-O11-C12-O13 1°; O11-C12-C14-N15 -7°	0.0
2	C1-C2-C3-C4 177°; C2-C3-C4-C5 -89°; C1-C2-O11-C12 -85°; C2-O11-C12-O13 1°; O11-C12-C14-N15 7°	0.2
3	C1-C2-C3-C4 72°; C2-C3-C4-C5 -103°; C1-C2-O11-C12 -158°; C2-O11-C12-O13 1°; O11-C12-C14-N15 173°	4.4
4	C1-C2-C3-C4 -71°; C2-C3-C4-C5 -92°; C1-C2-O11-C12 -166°; C2-O11-C12-O13 5°; O11-C12-C14-N15 164°	4.6
5	C1-C2-C3-C4 179°; C2-C3-C4-C5 98°; C1-C2-O11-C12 -85°; C2-O11-C12-O13 2°; O11-C12-C14-N15 -171°	5.6

**C#C[C@H]1CNCS[C@]1(CCO)CO[C@@H]1CCCC[C@@H](NO)[C@H]1C=O**

conformer	shape	relative energy (kJ/mol)
1	S7-C8-C9-C10 -172°; C8-C9-C10-O11 -54°; C9-C10-O11-H36 -50°; S7-C8-C12-O13 -71°; C8-C12-O13-C14 -178°; C2 on C3 axial; C9 on C8 equatorial; C12 on C8 axial; hydrogen bond O21-H···O11 2.07 Å	0.0
2	S7-C8-C9-C10 -171°; C8-C9-C10-O11 -60°; C9-C10-O11-H36 -53°; S7-C8-C12-O13 67°; C8-C12-O13-C14 -108°; C2 on C3 axial; C9 on C8 equatorial; C12 on C8 axial	11.4
3	S7-C8-C9-C10 -67°; C8-C9-C10-O11 178°; C9-C10-O11-H36 -69°; S7-C8-C12-O13 169°; C8-C12-O13-C14 -174°; C2 on C3 equatorial; C9 on C8 axial; C12 on C8 equatorial	18.9
4	S7-C8-C9-C10 -30°; C8-C9-C10-O11 -54°; C9-C10-O11-H36 82°; S7-C8-C12-O13 -58°; C8-C12-O13-C14 -161°; C2 on C3 equatorial; C9 on C8 axial; C12 on C8 equatorial; hydrogen bond O21-H···O24 1.83 Å	28.1

**C#C[C@H]1CNCS[C@@]1(CCO)CO[C@H]1CCCC[C@@H](NO)[C@H]1C=O**

conformer	shape	relative energy (kJ/mol)
1	S7-C8-C9-C10 45°; C8-C9-C10-O11 -81°; C9-C10-O11-H36 71°; S7-C8-C12-O13 38°; C8-C12-O13-C14 176°; C2 on C3 axial; C9 on C8 axial; C12 on C8 equatorial; hydrogen bond N20-H···O13 2.25 Å	0.0
2	S7-C8-C9-C10 67°; C8-C9-C10-O11 -175°; C9-C10-O11-H36 -172°; S7-C8-C12-O13 -177°; C8-C12-O13-C14 -172°; C2 on C3 axial; C9 on C8 axial; C12 on C8 equatorial	2.9
3	S7-C8-C9-C10 70°; C8-C9-C10-O11 -177°; C9-C10-O11-H36 69°; S7-C8-C12-O13 -177°; C8-C12-O13-C14 178°; C2 on C3 axial; C9 on C8 axial; C12 on C8 equatorial	7.3
4	S7-C8-C9-C10 61°; C8-C9-C10-O11 80°; C9-C10-O11-H36 176°; S7-C8-C12-O13 176°; C8-C12-O13-C14 154°; C2 on C3 axial; C9 on C8 axial; C12 on C8 equatorial	10.5
5	S7-C8-C9-C10 -35°; C8-C9-C10-O11 73°; C9-C10-O11-H36 -46°; S7-C8-C12-O13 179°; C8-C12-O13-C14 -178°; C2 on C3 axial; C9 on C8 axial; C12 on C8 equatorial	15.4

**CC(=O)N[C@H](Oc1nn[nH]n1)c1nc(C(=O)O)ns1**

conformer	shape	relative energy (kJ/mol)
1	C1-C2-N4-C5 -180°; C2-N4-C5-O6 -86°; N4-C5-O6-C7 155°; C5-O6-C7-N8 -172°; N4-C5-C12-N13 14°; hydrogen bond O17-H···N18 2.10 Å	0.0
2	C1-C2-N4-C5 -179°; C2-N4-C5-O6 -157°; N4-C5-O6-C7 -64°; C5-O6-C7-N8 33°; N4-C5-C12-N13 112°; hydrogen bond N4-H···N8 2.10 Å; hydrogen bond O17-H···N18 2.09 Å	4.2
3	C1-C2-N4-C5 -179°; C2-N4-C5-O6 -86°; N4-C5-O6-C7 155°; C5-O6-C7-N8 -174°; N4-C5-C12-N13 16°	4.4
4	C1-C2-N4-C5 -175°; C2-N4-C5-O6 -102°; N4-C5-O6-C7 -60°; C5-O6-C7-N8 180°; N4-C5-C12-N13 -15°	6.7
5	C1-C2-N4-C5 -173°; C2-N4-C5-O6 -100°; N4-C5-O6-C7 -59°; C5-O6-C7-N8 180°; N4-C5-C12-N13 -16°	7.1